Vibrations, calculated (isolated molecules, harmonic):

CSc1cccc(C[SiH3])c1, C8H12SSi:

Frequencies (harmonic, cm-1): 25, 46, 89, 136, 171, 183, 232, 258, 303, 373, 426, 440, 491, 511, 554, 637, 696, 707, 747, 754, 803, 850, 879, 894, 906, 944, 964, 966, 975, 988, 990, 1013, 1097, 1116, 1144, 1185, 1193, 1246, 1310, 1344, 1361, 1456, 1458, 1477, 1494, 1512, 1624, 1636, 2243, 2251, 2256, 3044, 3045, 3097, 3135, 3148, 3175, 3183, 3191, 3201
Zero-point energy: 108.0 kcal/mol
Entropy at 298.15 K (vibrations below 60 cm^-1 counted as 60): 441.6 J/(mol K)
Rotational constants (GHz): 1.516, 0.581, 0.450

CO/C=C\[C@H]1C[C@@H]1[SiH3], C6H12OSi:

Frequencies (harmonic, cm-1): 18, 39, 97, 127, 154, 179, 206, 280, 334, 366, 519, 608, 649, 694, 728, 756, 852, 873, 917, 922, 952, 963, 971, 978, 993, 1069, 1084, 1125, 1158, 1182, 1185, 1220, 1238, 1276, 1299, 1365, 1450, 1491, 1501, 1505, 1514, 1725, 2239, 2241, 2247, 3019, 3086, 3133, 3143, 3155, 3160, 3174, 3187, 3223
Zero-point energy: 102.3 kcal/mol
Entropy at 298.15 K (vibrations below 60 cm^-1 counted as 60): 420.2 J/(mol K)
Rotational constants (GHz): 3.550, 0.700, 0.628

O=CCCCc1ccc(F)cc1, C10H11FO:

Frequencies (harmonic, cm-1): 24, 38, 73, 134, 145, 194, 270, 323, 343, 408, 423, 426, 482, 547, 645, 650, 718, 722, 747, 808, 833, 845, 854, 906, 947, 961, 978, 1007, 1035, 1061, 1104, 1121, 1177, 1186, 1213, 1234, 1264, 1302, 1318, 1332, 1366, 1384, 1401, 1422, 1448, 1454, 1484, 1504, 1553, 1643, 1659, 1779, 2923, 3023, 3043, 3052, 3059, 3093, 3113, 3175, 3178, 3214, 3215
Zero-point energy: 117.2 kcal/mol
Entropy at 298.15 K (vibrations below 60 cm^-1 counted as 60): 437.8 J/(mol K)
Rotational constants (GHz): 2.073, 0.469, 0.431

NCc1cc(Cl)n[nH]1, C4H6ClN3:

Frequencies (harmonic, cm-1): 68, 146, 199, 257, 310, 338, 431, 533, 587, 671, 691, 715, 794, 866, 979, 988, 1033, 1073, 1131, 1178, 1187, 1282, 1320, 1392, 1418, 1437, 1500, 1520, 1606, 1663, 3024, 3075, 3281, 3513, 3603, 3670
Zero-point energy: 67.9 kcal/mol
Entropy at 298.15 K (vibrations below 60 cm^-1 counted as 60): 361.7 J/(mol K)
Rotational constants (GHz): 6.714, 0.845, 0.765

CC(C)/C=C/C[SiH3], C6H14Si:

Frequencies (harmonic, cm-1): 38, 82, 102, 131, 204, 229, 255, 273, 324, 427, 444, 472, 522, 626, 739, 819, 860, 880, 931, 946, 962, 966, 967, 973, 992, 1054, 1120, 1137, 1195, 1202, 1217, 1295, 1328, 1347, 1386, 1400, 1418, 1451, 1494, 1496, 1508, 1516, 1715, 2243, 2246, 2254, 3027, 3029, 3032, 3032, 3086, 3099, 3104, 3110, 3115, 3117, 3130
Zero-point energy: 113.0 kcal/mol
Entropy at 298.15 K (vibrations below 60 cm^-1 counted as 60): 409.7 J/(mol K)
Rotational constants (GHz): 4.964, 0.787, 0.715

CC(C)/C=C\C[SiH3], C6H14Si:

Frequencies (harmonic, cm-1): 35, 44, 133, 147, 217, 234, 264, 281, 344, 414, 504, 523, 588, 615, 715, 804, 833, 872, 931, 944, 946, 965, 966, 974, 996, 1004, 1116, 1138, 1187, 1199, 1211, 1280, 1336, 1346, 1400, 1416, 1438, 1464, 1494, 1496, 1508, 1516, 1701, 2240, 2248, 2252, 3026, 3028, 3045, 3052, 3098, 3098, 3105, 3112, 3115, 3128, 3160
Zero-point energy: 113.3 kcal/mol
Entropy at 298.15 K (vibrations below 60 cm^-1 counted as 60): 405.6 J/(mol K)
Rotational constants (GHz): 3.556, 1.049, 0.943